Calculated bond dissociation enthalpy by substituent (isolated molecules, 298.15 K, ±2 kJ/mol):

substituent	molecule	product	bond dissociation enthalpy (kJ/mol)
H	C#CCC(C)OC(C)=O	C#CCC(C)OC([CH2])=O + [H]	412.1
acetyl	C#CCC(CC(C)=O)OC(C)=O	C#CCC(CC(C)=O)OC([CH2])=O + [H]	412.4
dimethylamino	C#CCC(CN(C)C)OC(C)=O	C#CCC(CN(C)C)OC([CH2])=O + [H]	412.9
cyanomethyl	C#CCC(CCC#N)OC(C)=O	C#CCC(CCC#N)OC([CH2])=O + [H]	413.0
chloromethyl	C#CCC(CCCl)OC(C)=O	C#CCC(CCCl)OC([CH2])=O + [H]	413.3